Conformers, computed (gas phase, atoms numbered as in the SMILES, hydrogens last, machine-learned potential, ±0.1 kcal/mol)

O=C(O)c1ccc(NC(=O)c2ncno2)c(C(F)(F)F)n1

conformer,shape,energy above the lowest (kcal/mol)
1,O1-C2-O3-H22 0°; O1-C2-C4-C5 0°; C6-C7-N8-C9 -1°; C7-N8-C9-O10 0°; N8-C9-C11-N12 1°; hydrogen bond N8-H···N12 2.25 Å,0.00
2,O1-C2-O3-H22 -180°; O1-C2-C4-C5 0°; C6-C7-N8-C9 -8°; C7-N8-C9-O10 0°; N8-C9-C11-N12 -177°; hydrogen bond O3-H···N21 2.03 Å,0.49
3,O1-C2-O3-H22 0°; O1-C2-C4-C5 179°; C6-C7-N8-C9 -5°; C7-N8-C9-O10 0°; N8-C9-C11-N12 1°; hydrogen bond N8-H···N12 2.25 Å,1.27

C=Cc1cc(C)on1

conformer,shape,energy above the lowest (kcal/mol)
1,C1-C2-C3-C4 -1°,0.00
2,C1-C2-C3-C4 180°,1.62

CC(C)c1cc(S(N)(=O)=O)[nH]c1OCc1nnno1

conformer,shape,energy above the lowest (kcal/mol)
1,C1-C2-C4-C5 66°; C5-C6-S7-N8 101°; C6-S7-N8-H28 -101°; N11-C12-O13-C14 -87°; C12-O13-C14-C15 85°; hydrogen bond N11-H···N16 2.21 Å,0.00
2,C1-C2-C4-C5 98°; C5-C6-S7-N8 -91°; C6-S7-N8-H28 -67°; N11-C12-O13-C14 83°; C12-O13-C14-C15 -86°; hydrogen bond N11-H···N16 2.17 Å,0.10
3,C1-C2-C4-C5 -126°; C5-C6-S7-N8 -106°; C6-S7-N8-H28 -137°; N11-C12-O13-C14 80°; C12-O13-C14-C15 -88°; hydrogen bond N11-H···N16 2.14 Å,0.35

OCCO[SiH2]C(F)(F)F

conformer,shape,energy above the lowest (kcal/mol)
1,H10-O1-C2-C3 147°; O1-C2-C3-O4 -65°; C2-C3-O4-Si5 56°; C3-O4-Si5-C6 -93°; O4-Si5-C6-F7 -172°,0.00
2,H10-O1-C2-C3 -59°; O1-C2-C3-O4 62°; C2-C3-O4-Si5 -165°; C3-O4-Si5-C6 -68°; O4-Si5-C6-F7 -178°,0.16
3,H10-O1-C2-C3 -77°; O1-C2-C3-O4 -56°; C2-C3-O4-Si5 56°; C3-O4-Si5-C6 155°; O4-Si5-C6-F7 -61°,0.19
4,H10-O1-C2-C3 -68°; O1-C2-C3-O4 -59°; C2-C3-O4-Si5 64°; C3-O4-Si5-C6 46°; O4-Si5-C6-F7 176°,0.26
5,H10-O1-C2-C3 -167°; O1-C2-C3-O4 66°; C2-C3-O4-Si5 -75°; C3-O4-Si5-C6 -46°; O4-Si5-C6-F7 66°,1.38